Enthalpies of homolysis of O=[N+]([O-])C1CCCO1, calculated (isolated molecules, 298.15 K, ±0.5 kcal/mol)

| bond | radicals formed | enthalpy of homolysis (kcal/mol) |
| --- | --- | --- |
| C-H | O=[N+]([O-])C1[CH]CCO1 + [H] | 99.0 |
| C-H | O=[N+]([O-])C1C[CH]CO1 + [H] | 98.9 |
| C-H | O=[N+]([O-])C1CC[CH]O1 + [H] | 96.5 |
| C-H | O=[N+]([O-])[C]1CCCO1 + [H] | 92.1 |
| C-N | O=[N+][O-] + [CH]1CCCO1 | 60.3 |